Bonds broken and formed, calculated (isolated molecules, 298.15 K, bond dissociation enthalpies in kJ/mol, from a machine-learned potential, ±2 kJ/mol):

CCc1nc(N)c[nH]1 + hydrogen sulfide, S -> NS + CCc1ncc[nH]1; broken N-C in CCc1nc(N)c[nH]1 452, S-H in hydrogen sulfide, S 380; formed N-S in NS 279, C-H in CCc1ncc[nH]1 491; ΔH 832 - 770 = 62 kJ/mol